**Computed effects of one substituent (gas phase, 298.15 K, from a machine-learned potential, ±0.5 kcal/mol)**

Bond dissociation enthalpy:

substituent   molecule                 product                         bond dissociation enthalpy (kcal/mol)
vinyl         C=CCC(=O)NCBr            [CH2]C=C + O=[C]NCBr            73.0
phenyl        O=C(Cc1ccccc1)NCBr       O=[C]NCBr + [CH2]c1ccccc1       78.2
ethynyl       C#CCC(=O)NCBr            C#C[CH2] + O=[C]NCBr            78.5
nitroamino    O=C(CN[N+](=O)[O-])NCBr  O=[C]NCBr + [CH2]N[N+](=O)[O-]  81.5
nitro         O=C(C[N+](=O)[O-])NCBr   O=[C]NCBr + [CH2][N+](=O)[O-]   86.2
methoxy       COCC(=O)NCBr             [CH2]OC + O=[C]NCBr             86.9
cyclopropyl   O=C(CC1CC1)NCBr          O=[C]NCBr + [CH2]C1CC1          87.3
acetoxy       CC(=O)OCC(=O)NCBr        [CH2]OC(C)=O + O=[C]NCBr        87.7
ethyl         CCCC(=O)NCBr             [CH2]CC + O=[C]NCBr             89.2
tert-butyl    CC(C)(C)CC(=O)NCBr       [CH2]C(C)(C)C + O=[C]NCBr       90.3
fluoromethyl  O=C(CCF)NCBr             O=[C]NCBr + [CH2]CF             90.4
aminomethyl   NCCC(=O)NCBr             [CH2]CN + O=[C]NCBr             92.8

substituent     molecule                        product                        bond dissociation enthalpy (kcal/mol)
tert-butyl      CC(C)(C)c1ccc(S)cn1             CC(C)(C)c1[c]cc(S)cn1 + [H]    111.3
aminomethyl     NCc1ccc(S)cn1                   NCc1[c]cc(S)cn1 + [H]          112.9
H               Sc1cccnc1 (3-mercaptopyridine)  Sc1c[c]cnc1 + [H]              113.1
methylthio      CSc1ccc(S)cn1                   CSc1[c]cc(S)cn1 + [H]          113.3
ethynyl         C#Cc1ccc(S)cn1                  C#Cc1[c]cc(S)cn1 + [H]         113.9
acetoxy         CC(=O)Oc1ccc(S)cn1              CC(=O)Oc1[c]cc(S)cn1 + [H]     113.9
methoxy         COc1ccc(S)cn1                   COc1[c]cc(S)cn1 + [H]          114.4
cyano           N#Cc1ccc(S)cn1                  N#Cc1[c]cc(S)cn1 + [H]         114.6
hydroxy         Oc1ccc(S)cn1                    Oc1[c]cc(S)cn1 + [H]           114.6
acetyl          CC(=O)c1ccc(S)cn1               CC(=O)c1[c]cc(S)cn1 + [H]      115.0
carboxy         O=C(O)c1ccc(S)cn1               O=C(O)c1[c]cc(S)cn1 + [H]      115.8
methylsulfonyl  CS(=O)(=O)c1ccc(S)cn1           CS(=O)(=O)c1[c]cc(S)cn1 + [H]  115.9

Deprotonation enthalpy:

substituent    molecule                            product                             deprotonation enthalpy (kcal/mol)
nitro          O=[N+]([O-])c1ccc(C(F)(F)F)[nH]1    O=[N+]([O-])c1ccc(C(F)(F)F)[n-]1    322.8
4-cyanophenyl  N#Cc1ccc(-c2ccc(C(F)(F)F)[nH]2)cc1  N#Cc1ccc(-c2ccc(C(F)(F)F)[n-]2)cc1  325.1
cyanomethyl    N#CCc1ccc(C(F)(F)F)[nH]1            N#CCc1ccc(C(F)(F)F)[n-]1            331.6
bromo          FC(F)(F)c1ccc(Br)[nH]1              FC(F)(F)c1ccc(Br)[n-]1              332.3
ethynyl        C#Cc1ccc(C(F)(F)F)[nH]1             C#Cc1ccc(C(F)(F)F)[n-]1             335.3
2-oxopropyl    CC(=O)Cc1ccc(C(F)(F)F)[nH]1         CC(=O)Cc1ccc(C(F)(F)F)[n-]1         336.2
acetamido      CC(=O)Nc1ccc(C(F)(F)F)[nH]1         CC(=O)Nc1ccc(C(F)(F)F)[n-]1         336.9
methoxy        COc1ccc(C(F)(F)F)[nH]1              COc1ccc(C(F)(F)F)[n-]1              340.0
dimethylamino  CN(C)c1ccc(C(F)(F)F)[nH]1           CN(C)c1ccc(C(F)(F)F)[n-]1           341.0
aminomethyl    NCc1ccc(C(F)(F)F)[nH]1              NCc1ccc(C(F)(F)F)[n-]1              341.0
ethyl          CCc1ccc(C(F)(F)F)[nH]1              CCc1ccc(C(F)(F)F)[n-]1              342.8
H              FC(F)(F)c1ccc[nH]1                  FC(F)(F)c1ccc[n-]1                  343.8